## Computed electron affinities of radicals (gas phase, 298.15 K, ±2 kJ/mol)

| radical | anion | electron affinity (kJ/mol) |
| --- | --- | --- |
| CC(=O)CC1CC[CH]C1=O | CC(=O)CC1CC[CH-]C1=O | 189.2 |
| CC(=O)[CH]C1CCCC1=O | CC(=O)[CH-]C1CCCC1=O | 195.1 |
| CC(=O)C[C]1CCCC1=O | CC(=O)C[C-]1CCCC1=O | 195.1 |
| [CH2]C(=O)CC1CCCC1=O | [CH2-]C(=O)CC1CCCC1=O | 208.1 |
| O=C[C]1CC(=O)N(Br)C1 | O=C[C-]1CC(=O)N(Br)C1 | 228.9 |
| O=CC1[CH]C(=O)N(Br)C1 | O=CC1[CH-]C(=O)N(Br)C1 | 246.4 |
| C=C(C)C1=CN=C[N]1 | C=C(C)c1cnc[n-]1 | 247.2 |
| [CH2]C(=O)Oc1cc(C(C)C)n[nH]1 | [CH2-]C(=O)Oc1cc(C(C)C)n[nH]1 | 249.1 |
| CC(=O)OC1=CC(C(C)C)=N[N]1 | CC(=O)Oc1cc(C(C)C)n[n-]1 | 293.3 |